Computed conformers of NN[C@]1(NC(=O)C2CCCCC2)C[C@@H](C=O)[C@H]1Br (gas phase, atoms numbered as in the SMILES, hydrogens last, ±0.004 eV)

conformer,shape,energy above the lowest (eV)
1,H19-N1-N2-C3 157°; N1-N2-C3-N4 61°; N2-C3-N4-C5 60°; C3-N4-C5-O6 -8°; N4-C5-C7-C8 125°; C5 on C7 equatorial; hydrogen bond N2-H···O6 2.19 Å,0.000
2,H19-N1-N2-C3 85°; N1-N2-C3-N4 57°; N2-C3-N4-C5 65°; C3-N4-C5-O6 -10°; N4-C5-C7-C8 -119°; C5 on C7 equatorial; hydrogen bond N2-H···O6 2.24 Å,0.027
3,H19-N1-N2-C3 157°; N1-N2-C3-N4 60°; N2-C3-N4-C5 60°; C3-N4-C5-O6 -8°; N4-C5-C7-C8 -61°; C5 on C7 equatorial; hydrogen bond N2-H···O6 2.18 Å,0.050
4,H19-N1-N2-C3 89°; N1-N2-C3-N4 -54°; N2-C3-N4-C5 -60°; C3-N4-C5-O6 -5°; N4-C5-C7-C8 -17°; C5 on C7 equatorial,0.070
5,H19-N1-N2-C3 31°; N1-N2-C3-N4 -50°; N2-C3-N4-C5 -69°; C3-N4-C5-O6 7°; N4-C5-C7-C8 120°; C5 on C7 equatorial,0.111